Isomers, calculated (isolated molecules, 298.15 K, from a machine-learned potential, ±1.4 kJ/mol)

C4H9NOS2

| isomer | ΔH relative to the lowest isomer listed (kJ/mol) |
| --- | --- |
| CSCNC(=O)CS | 0.0 |
| CO/C(CS)=N/CS | 100.8 |
| CSC[C@H](N=O)SC | 268.4 |

C18H26

| isomer | ΔH relative to the lowest isomer listed (kJ/mol) |
| --- | --- |
| C[C@H](c1ccccc1)[C@H]1CCC[C@H]2CCCC[C@@H]21 | 0.0 |
| C[C@H](c1ccccc1)[C@@H]1CCC[C@H]2CCCC[C@H]21 | 7.7 |
| C[C@H](c1ccccc1)[C@H]1CCC[C@@H]2CCCC[C@@H]21 | 26.4 |
| C[C@H](c1ccccc1)[C@H]1CCC[C@@H]2CCCC[C@H]21 | 30.8 |